## Bond lengths and angles of C#C[C@@H]1C[C@H](S(=O)(=O)c2cn[nH]n2)[C@@H](C(F)F)[C@@H](N)O1 (computed, gas phase, atoms numbered as in the SMILES, hydrogens last)

bond: length (Å)
- C1#C2: 1.204
- C2-C3: 1.460
- C3-C4: 1.525
- C4-C5: 1.528
- C5-S6: 1.791
- S6=O7: 1.431
- S6=O8: 1.429
- S6-C9: 1.755
- C9:C10: 1.400
- C10:N11: 1.331
- N11:N12: 1.325
- N12:N13: 1.316
- C5-C14: 1.532
- C14-C15: 1.519
- C15-F16: 1.364
- C15-F17: 1.363
- C14-C18: 1.541
- C18-N19: 1.447
- C18-O20: 1.415
- O20-C3: 1.426
- N13:C9: 1.335

angle: value (degrees)
- C1-C2-C3: 177.9
- C2-C3-C4: 111.0
- C2-C3-O20: 107.7
- C4-C3-O20: 110.4
- C3-C4-C5: 110.2
- C4-C5-S6: 109.3
- C4-C5-C14: 109.9
- S6-C5-C14: 115.0
- C5-S6-O7: 107.7
- C5-S6-O8: 108.8
- C5-S6-C9: 104.5
- O7-S6-O8: 120.9
- O7-S6-C9: 105.5
- O8-S6-C9: 108.3